Enthalpies of isomers of C7H10F5NO2 (calculated, isolated molecules, 298.15 K, machine-learned potential, ±0.011 eV):

isomer: relative enthalpy (eV)
N[C@]1(OC(F)F)CC[C@H](OC(F)(F)F)C1: 0.000
N[C@]1(OC(F)F)CC[C@@H](OC(F)(F)F)C1: 0.004